Calculated positions (Å), relaxed molecules. Atoms in the order of the SMILES, hydrogens last

C=CCc1cccc(C2CCC2)c1

29
C=CCc1cccc(C2CCC2)c1
C -2.974 -0.259 -1.918
C -2.201 -1.086 -2.619
C -0.976 -1.793 -2.104
C -0.660 -1.512 -0.661
C -1.194 -2.307 0.352
C -0.929 -2.017 1.683
C -0.127 -0.931 2.015
C 0.420 -0.121 1.021
C 1.286 1.047 1.376
C 2.669 1.223 0.699
C 2.441 2.749 0.733
C 0.929 2.464 0.857
C 0.139 -0.428 -0.312
H -3.837 0.206 -2.371
H -2.765 -0.029 -0.882
H -2.451 -1.287 -3.656
H -0.124 -1.511 -2.729
H -1.109 -2.868 -2.248
H -1.820 -3.152 0.092
H -1.344 -2.641 2.464
H 0.081 -0.709 3.054
H 1.413 1.087 2.459
H 3.538 0.813 1.209
H 2.644 0.847 -0.324
H 2.782 3.338 -0.115
H 2.834 3.186 1.650
H 0.328 3.101 1.502
H 0.459 2.402 -0.125
H 0.548 0.192 -1.102

O=C(O)C[C@@H]1CC[C@@H]1C1CCC1

28
O=C(O)C[C@@H]1CC[C@@H]1C1CCC1
O 1.282 -2.670 0.091
C 0.240 -2.546 0.680
O -0.729 -3.488 0.641
C -0.153 -1.379 1.541
C 0.821 -0.229 1.441
C 0.512 1.065 2.224
C 1.100 1.866 1.041
C 0.898 0.620 0.140
C -0.378 0.692 -0.662
C -0.748 -0.468 -1.621
C -1.258 0.586 -2.627
C -0.399 1.635 -1.889
H -0.388 -4.199 0.084
H -0.217 -1.744 2.570
H -1.165 -1.079 1.264
H 1.824 -0.581 1.687
H -0.562 1.224 2.321
H 0.974 1.185 3.201
H 2.155 2.089 1.193
H 0.583 2.776 0.740
H 1.724 0.366 -0.525
H -1.231 0.924 -0.017
H -1.451 -1.225 -1.274
H 0.154 -0.961 -1.983
H -1.062 0.419 -3.683
H -2.321 0.781 -2.489
H -0.803 2.637 -1.762
H 0.599 1.704 -2.327